Distorted molecules: calculated positions (Å) and forces (eV/Å, ±0.009); atoms in the order of the SMILES, hydrogens last

**COc1ccc(/C=C/C=C/C(F)F)cc1**

Energy above the relaxed shape: 10.282 eV

atom x y z Fx Fy Fz
C1 -1.887 1.103 -5.100 4.100 5.277 0.474
O2 -0.414 0.846 -4.450 -4.909 1.041 -2.699
C3 -0.492 0.766 -3.092 -24.620 4.960 -10.812
C4 -1.775 0.505 -2.349 0.415 3.699 0.146
C5 -1.533 0.511 -0.992 -4.266 -3.505 2.625
C6 -0.377 0.059 -0.287 3.393 1.656 -5.286
C7 -0.285 -0.151 1.078 4.485 -0.387 2.407
C8 1.039 -0.335 1.680 -14.731 0.085 6.662
C9 0.826 -0.851 3.129 -4.659 4.230 -3.314
C10 1.833 -0.934 3.894 6.035 -3.751 1.798
C11 1.890 -1.245 5.371 -6.527 -2.884 -4.630
F12 2.589 -0.370 5.870 4.011 3.925 3.969
F13 2.409 -2.523 5.623 -0.892 1.565 0.045
C14 0.838 0.056 -1.213 -10.307 1.307 -1.434
C15 0.433 0.388 -2.620 27.662 -8.030 13.981
H16 -2.727 0.554 -4.972 -1.516 -3.514 0.507
H17 -2.321 2.055 -4.596 1.380 -0.940 -0.742
H18 -1.670 1.381 -6.153 -0.042 -0.605 0.887
H19 -2.837 0.866 -2.589 1.859 -0.873 -0.315
H20 -2.578 0.295 -0.359 2.670 1.070 -1.324
H21 -1.166 -0.154 1.709 0.108 0.046 -0.058
H22 1.784 -0.535 1.205 8.735 -1.823 -5.347
H23 -0.260 -0.565 3.560 2.423 -1.177 -0.908
H24 2.826 -1.194 3.390 -1.025 0.943 0.649
H25 0.710 -1.055 5.572 2.438 -1.346 1.128
H26 1.766 0.007 -0.923 4.772 -0.642 1.285
H27 1.379 0.458 -3.230 -0.991 -0.326 0.306

**CC(C)(C)Cc1cccc(S(C)(=O)=O)c1**

Energy above the relaxed shape: 1.790 eV

atom x y z Fx Fy Fz
C1 -0.926 1.543 2.457 -0.009 0.021 0.012
C2 0.293 0.634 2.331 0.001 -0.010 -0.002
C3 0.779 0.250 3.727 0.033 -0.002 0.016
C4 1.407 1.374 1.597 0.002 0.024 -0.005
C5 -0.073 -0.673 1.593 -0.001 -0.004 -0.012
C6 -0.580 -0.497 0.189 0.016 0.017 0.047
C7 -1.942 -0.331 -0.069 -0.032 0.001 0.000
C8 -2.418 -0.123 -1.360 -0.004 0.019 0.021
C9 -1.534 -0.086 -2.431 0.005 0.008 -0.092
C10 -0.180 -0.273 -2.178 0.097 -0.327 -0.011
S11 0.957 -0.272 -3.528 -0.322 1.753 -0.758
C12 0.843 -1.764 -4.315 2.809 -3.794 6.711
O13 2.264 0.009 -3.011 -0.196 -0.400 -0.054
O14 0.400 0.527 -4.581 -0.212 1.378 0.078
C15 0.302 -0.477 -0.890 0.016 -0.002 -0.009
H16 -0.670 2.436 3.030 -0.003 -0.017 -0.011
H17 -1.743 1.036 2.974 0.006 0.003 -0.001
H18 -1.287 1.865 1.480 0.001 0.000 0.000
H19 1.059 1.140 4.292 -0.004 -0.008 -0.002
H20 -0.001 -0.272 4.283 -0.003 -0.004 -0.004
H21 1.652 -0.403 3.671 -0.021 0.013 -0.003
H22 1.699 2.264 2.157 -0.009 -0.012 -0.005
H23 2.291 0.744 1.485 0.010 -0.008 0.000
H24 1.091 1.694 0.604 0.003 -0.001 0.005
H25 -0.830 -1.195 2.183 0.003 0.001 -0.001
H26 0.815 -1.310 1.575 -0.007 0.001 0.003
H27 -2.642 -0.361 0.757 0.017 0.001 -0.015
H28 -3.476 0.017 -1.529 0.002 0.000 -0.005
H29 -1.873 0.100 -3.441 0.011 -0.012 0.023
H30 1.283 -2.590 -3.258 -1.105 2.006 -2.634
H31 1.634 -2.004 -4.910 1.675 -0.048 -2.287
H32 -0.062 -2.216 -4.386 -2.771 -0.583 -1.008
H33 1.366 -0.600 -0.739 -0.009 -0.016 0.002

**O=C(Cc1ccc([N+](=O)[O-])cc1)O/N=C\S**

Energy above the relaxed shape: 0.342 eV

atom x y z Fx Fy Fz
O1 2.176 1.244 2.361 -0.059 0.590 0.509
C2 1.651 0.275 1.896 1.679 0.569 -1.024
C3 2.013 -0.213 0.524 -1.650 -2.113 0.103
C4 0.893 0.127 -0.440 0.845 0.768 0.287
C5 0.252 -0.838 -1.170 -0.889 -0.575 -0.942
C6 -0.752 -0.482 -2.102 0.847 -2.165 0.272
C7 -1.039 0.815 -2.279 -0.985 2.599 0.553
N8 -2.152 1.206 -3.180 1.322 1.533 -0.009
O9 -2.634 0.356 -3.859 -1.047 -2.030 -0.948
O10 -2.439 2.392 -3.293 0.148 0.121 0.664
C11 -0.448 1.835 -1.529 1.046 -0.144 0.760
C12 0.568 1.478 -0.613 -1.088 0.406 -0.729
O13 0.756 -0.368 2.626 -1.331 -0.800 1.297
N14 0.261 -1.551 2.056 -0.207 -0.450 -0.693
C15 -0.676 -2.089 2.750 0.866 0.913 -0.082
S16 -1.321 -1.588 4.254 -0.558 -0.073 0.606
H17 2.921 0.250 0.241 0.826 0.394 -0.183
H18 2.089 -1.329 0.550 0.263 0.984 -0.072
H19 0.508 -1.887 -1.042 -0.068 0.230 0.015
H20 -1.276 -1.221 -2.702 0.168 0.066 0.237
H21 -0.746 2.873 -1.637 -0.011 -0.280 -0.138
H22 1.065 2.245 -0.017 -0.149 -0.238 -0.213
H23 -1.102 -2.970 2.327 -0.127 -0.464 -0.196
H24 -0.530 -0.534 4.434 0.161 0.156 -0.071

**CN(C)/C=C(\C1CC1)C(C)(C)C**

Energy above the relaxed shape: 0.527 eV

atom x y z Fx Fy Fz
C1 2.548 -0.184 1.321 0.015 0.040 0.010
N2 1.328 -0.948 1.534 0.009 -0.042 -0.001
C3 1.634 -2.289 1.999 -0.018 -0.017 -0.020
C4 0.443 -0.959 0.436 0.029 0.057 0.044
C5 -0.159 0.099 -0.141 0.081 0.190 -0.132
C6 -0.044 1.488 0.392 1.685 2.225 -2.013
C7 0.065 1.770 1.866 0.105 0.078 -0.086
C8 -1.204 2.103 1.148 0.034 0.097 -0.124
C9 -0.953 -0.070 -1.439 -0.008 0.005 -0.002
C10 -1.023 -1.523 -1.909 0.029 0.018 -0.009
C11 -0.268 0.746 -2.545 -0.031 -0.009 -0.036
C12 -2.392 0.437 -1.287 0.000 -0.001 -0.003
H13 3.190 -0.650 0.562 0.005 -0.012 -0.008
H14 3.104 -0.130 2.257 -0.010 -0.001 -0.006
H15 2.309 0.824 1.002 -0.002 0.004 -0.005
H16 2.201 -2.870 1.256 -0.008 0.011 0.019
H17 0.712 -2.821 2.226 0.010 0.003 -0.003
H18 2.227 -2.229 2.910 0.002 0.007 0.002
H19 0.246 -1.950 0.045 -0.019 -0.006 0.002
H20 0.589 2.328 -0.371 -1.904 -2.564 2.343
H21 0.704 2.585 2.169 -0.009 0.000 0.020
H22 0.061 0.916 2.525 0.017 -0.034 -0.006
H23 -2.056 1.468 1.335 0.002 -0.008 -0.021
H24 -1.439 3.141 0.959 -0.005 -0.014 0.023
H25 -1.526 -2.158 -1.179 -0.016 -0.015 0.018
H26 -0.032 -1.934 -2.102 -0.008 0.000 -0.003
H27 -1.591 -1.569 -2.838 -0.004 0.004 -0.001
H28 -0.254 1.808 -2.306 0.001 -0.009 -0.010
H29 -0.807 0.624 -3.486 0.004 -0.012 0.006
H30 0.759 0.411 -2.692 0.010 0.002 0.002
H31 -2.420 1.498 -1.047 -0.001 -0.004 -0.008
H32 -2.931 0.287 -2.224 0.002 0.003 0.014
H33 -2.917 -0.108 -0.501 0.003 0.000 -0.002

**N#Cc1ccc(-c2cc(N)on2)cc1**

Energy above the relaxed shape: 2.040 eV

atom x y z Fx Fy Fz
N1 4.155 -0.730 3.822 2.274 -0.378 2.446
C2 3.319 -0.644 3.065 -2.715 0.617 -3.633
C3 2.363 -0.446 1.962 -1.028 2.493 3.091
C4 2.496 -1.099 0.779 -1.329 -0.166 0.415
C5 1.501 -1.057 -0.152 -2.399 1.644 -0.723
C6 0.379 -0.194 0.114 0.939 -1.242 -3.166
C7 -0.620 -0.023 -1.035 -1.459 2.182 6.786
C8 -1.885 0.711 -0.842 1.320 0.336 -0.779
C9 -2.362 0.520 -2.119 -5.946 4.303 4.509
N10 -3.576 0.968 -2.660 2.028 -2.620 -4.660
O11 -1.655 -0.220 -2.809 -0.466 -2.138 -4.921
N12 -0.636 -0.623 -2.125 5.128 -3.135 -1.663
C13 0.312 0.567 1.281 -2.404 0.629 -1.354
C14 1.243 0.501 2.227 3.958 -3.753 -1.421
H15 3.182 -1.843 0.675 2.355 -1.565 -0.224
H16 1.539 -1.624 -1.098 -0.047 0.410 0.690
H17 -2.256 1.370 -0.020 0.469 -0.894 -1.146
H18 -3.863 0.308 -3.480 0.665 1.827 2.001
H19 -4.350 1.141 -2.120 -1.446 0.368 1.954
H20 -0.546 1.214 1.470 0.179 -0.138 -0.333
H21 1.215 1.021 3.103 -0.077 1.218 2.133

**C=C[C@H]1C(=O)N[C@H]1C1CCC1**

Energy above the relaxed shape: 0.507 eV

atom x y z Fx Fy Fz
C1 -1.185 -1.914 -2.125 -0.746 2.180 0.586
C2 -1.402 -0.690 -1.510 0.740 -2.404 -2.410
C3 -1.754 -0.516 -0.115 -0.232 -0.161 1.879
C4 -1.667 -1.782 0.803 -0.357 0.118 0.414
O5 -2.258 -2.846 0.836 0.926 1.029 0.085
N6 -0.720 -1.164 1.630 -1.366 -1.236 -1.047
C7 -0.660 0.079 0.862 0.821 -0.325 -0.821
C8 0.711 0.352 0.233 -0.939 1.350 2.038
C9 1.831 0.782 1.230 -1.572 2.972 -0.752
C10 2.290 1.838 0.107 -1.141 -1.320 1.152
C11 0.873 1.669 -0.517 0.189 1.567 0.663
H12 -0.998 -1.923 -3.211 0.028 -0.179 0.769
H13 -1.358 -2.836 -1.575 0.223 0.129 -0.226
H14 -1.309 0.188 -2.137 -0.010 0.148 0.102
H15 -2.735 -0.015 -0.002 0.479 -0.203 0.031
H16 -0.305 -1.536 2.470 0.161 0.340 -0.025
H17 -0.997 0.934 1.430 -0.087 0.353 0.133
H18 1.049 -0.446 -0.332 0.424 -1.726 -1.183
H19 2.552 0.114 1.565 1.051 -1.355 0.597
H20 1.366 1.355 2.100 0.664 -0.757 -0.994
H21 2.635 2.773 0.471 -0.025 0.979 0.210
H22 3.054 1.442 -0.520 0.497 -0.532 -0.498
H23 0.851 1.688 -1.597 -0.277 -0.142 -0.246
H24 0.186 2.466 -0.109 0.548 -0.825 -0.458

**C=COCCN**

Energy above the relaxed shape: 0.701 eV

atom x y z Fx Fy Fz
C1 -2.202 -1.339 -0.314 -0.169 2.728 -2.140
C2 -1.762 -0.179 -0.976 5.153 -6.970 7.768
O3 -0.467 0.290 -0.705 -1.181 0.679 -1.092
C4 0.384 -0.393 0.208 -0.580 -0.156 -0.137
C5 1.674 0.381 0.272 -0.036 0.070 -0.072
N6 1.425 1.699 0.844 0.043 0.006 0.018
H7 -3.203 -1.636 -0.578 -0.113 -0.220 0.116
H8 -1.666 -1.937 0.406 0.186 0.290 -0.137
H9 -2.257 0.334 -1.605 -3.274 3.659 -4.362
H10 -0.088 -0.425 1.193 0.002 -0.010 0.022
H11 0.553 -1.413 -0.145 0.021 -0.041 0.005
H12 2.113 0.407 -0.732 -0.006 -0.002 0.015
H13 2.363 -0.158 0.922 -0.019 -0.018 0.006
H14 0.786 2.205 0.246 -0.019 -0.010 -0.014
H15 2.281 2.235 0.881 -0.007 -0.006 0.003